Heats of reaction (calculated, gas phase, 298.15 K, ±0.03 eV)

reaction: type, ΔH (eV)
- C=CC(OC#N)C(=C)C + hydrogen bromide (Br) ⇌ C=C(C)C(CCBr)OC#N: addition of hydrogen bromide to the C=C bond, -0.804
- C=CC(OC#N)C(=C)C + chlorine (ClCl) ⇌ C=CC(OC#N)C(=C)CCl + hydrogen chloride (Cl): chlorination of a saturated carbon, -1.151
- NC(=O)N1CCC(O)CC1=O + water (O) ⇌ ammonia (N) + O=C(O)N1CCC(O)CC1=O: hydrolysis of the C(=O)-N bond, 0.063
- NC(=O)N1CCC(O)CC1=O ⇌ NC(=O)N1CCC=CC1=O + water (O): loss of water, 0.317
- N#CC(O)(Cc1ccc([N+](=O)[O-])cc1)C1CC1 + chlorine (ClCl) ⇌ N#CC(O)(Cc1ccc([N+](=O)[O-])cc1)C1(Cl)CC1 + hydrogen chloride (Cl): chlorination of a saturated carbon, -1.195
- N#CC(O)(Cc1ccc([N+](=O)[O-])cc1)C1CC1 ⇌ N#CC(=Cc1ccc([N+](=O)[O-])cc1)C1CC1 + water (O): loss of water, 0.339